## Geometry (computed, gas phase, Å, at the energy minimum)

47
C16H25N4OP
C 2.2308 -1.8285 1.2038
C 0.2827 2.6884 -3.2554
C 0.8507 0.2527 2.2395
H -1.1270 4.8015 0.6079
C 1.1192 1.4397 -1.7624
H 0.7274 -5.8494 2.9508
N 0.7145 -0.9346 2.8146
H 2.0536 -5.4833 4.0760
H 0.2835 1.0695 2.6755
C 2.3662 -0.5826 0.6025
C 1.7710 -5.5272 3.0199
N -3.9460 -0.7313 -0.8063
H -0.3687 2.4951 -4.1078
C -0.5724 3.1978 -0.9021
C 1.3962 -1.9669 2.3031
P -1.6040 0.9249 -2.1358
H 0.9983 2.3908 0.9217
C 1.6623 0.5032 1.1221
H 3.0975 1.6003 -0.9753
H -4.4841 -0.1004 -0.2249
H 0.1191 -3.5410 2.9631
H -2.0993 -1.6730 -0.8259
C -0.2504 2.1846 -1.8857
H 1.0094 0.3658 -1.5941
H 1.3631 1.0023 -3.7704
H 0.5643 3.7403 -3.2458
C -0.8714 4.0457 -0.0935
H 1.4538 -3.1732 4.0590
O 1.9597 -4.2817 2.3915
N 1.7516 1.7933 0.6174
H -4.4386 -1.6142 -0.8042
C -2.6019 -0.8948 -0.2502
H -3.9224 1.4211 -2.5055
N 1.4708 1.8013 -3.1598
H -3.1648 2.7406 -1.5777
H 2.4032 -6.2476 2.5096
H -2.2962 1.2026 0.1967
C -3.0336 2.0391 -2.4022
C -1.8210 0.4032 -0.3799
H 2.1937 3.0956 -0.9219
H -0.8226 0.2559 0.0401
C 2.1122 2.0200 -0.7690
H 3.0102 -0.4659 -0.2577
H 2.7609 -2.6888 0.8255
C 1.1838 -3.2790 3.0014
H -2.8870 2.5991 -3.3263
H -2.5981 -1.2110 0.7985
SMILES: C#C[C@@]1([P@](C)CCN)CN[C@H]1CNc1ccc(COC)nc1